## Bond dissociation enthalpies, calculated (isolated molecules, 298.15 K, some bonds left out, from a machine-learned potential, ±0.5 kcal/mol)

### Cc1ccc(Cl)cc1

| bond | radicals formed | bond dissociation enthalpy (kcal/mol) |
| --- | --- | --- |
| C-H | Cc1c[c]c(Cl)cc1 + [H] (hydrogen atom) | 114.3 |
| C-H | Cc1[c]cc(Cl)cc1 + [H] (hydrogen atom) | 112.7 |
| C-C | [CH3] (methyl radical) + Clc1cc[c]cc1 | 103.9 |
| C-Cl | Cc1cc[c]cc1 + [Cl] (chlorine atom) | 97.2 |
| C-H | [CH2]c1ccc(Cl)cc1 + [H] (hydrogen atom) | 89.4 |

### C=CC(Br)SC#N

| bond | radicals formed | bond dissociation enthalpy (kcal/mol) |
| --- | --- | --- |
| C-H | [CH]=CC(Br)SC#N + [H] (hydrogen atom) | 112.3 |
| C-H | C=[C]C(Br)SC#N + [H] (hydrogen atom) | 109.2 |
| C-S | C=CC([S])Br + [C]#N | 99.9 |
| C-C | [CH]=C (vinyl radical) + N#CS[CH]Br | 97.4 |
| C-H | C=C[C](Br)SC#N + [H] (hydrogen atom) | 85.6 |
| C-S | C=C[CH]Br + N#C[S] | 53.1 |
| C-Br | C=C[CH]SC#N + [Br] (bromine atom) | 51.8 |

### C=COCC=CCO

| bond | radicals formed | bond dissociation enthalpy (kcal/mol) |
| --- | --- | --- |
| C-H | [CH]=COCC=CCO + [H] (hydrogen atom) | 112.8 |
| C-H | C=[C]OCC=CCO + [H] (hydrogen atom) | 110.1 |
| C-H | C=COCC=[C]CO + [H] (hydrogen atom) | 109.9 |
| C-H | C=COC[C]=CCO + [H] (hydrogen atom) | 109.3 |
| O-H | C=COCC=CC[O] + [H] (hydrogen atom) | 105.1 |
| C-O | [CH]=C (vinyl radical) + [O]CC=CCO | 101.2 |
| C-C | [CH2]OC=C + [CH]=CCO | 99.4 |
| C-C | [CH]=CCOC=C + [CH2]O | 98.2 |
| C-H | C=CO[CH]C=CCO + [H] (hydrogen atom) | 82.9 |
| C-H | C=COCC=C[CH]O + [H] (hydrogen atom) | 80.6 |
| C-O | [CH2]C=CCOC=C + [OH] (hydroxyl radical) | 79.5 |
| C-O | C=C[O] + [CH2]C=CCO | 50.6 |

### O=CCNC(=O)CCO

| bond | radicals formed | bond dissociation enthalpy (kcal/mol) |
| --- | --- | --- |
| N-H | O=CC[N]C(=O)CCO + [H] (hydrogen atom) | 110.6 |
| O-H | [O]CCC(=O)NCC=O + [H] (hydrogen atom) | 107.9 |
| C-N | [NH]CC=O + O=[C]CCO | 99.2 |
| C-O | [CH2]CC(=O)NCC=O + [OH] (hydroxyl radical) | 97.1 |
| C-H | O=CCNC(=O)[CH]CO + [H] (hydrogen atom) | 96.0 |
| C-H | O=CCNC(=O)C[CH]O + [H] (hydrogen atom) | 93.8 |
| C-C | O=[C]NCC=O + [CH2]CO | 91.7 |
| C-H | O=[C]CNC(=O)CCO + [H] (hydrogen atom) | 91.2 |
| C-N | [CH2]C=O + [NH]C(=O)CCO | 90.8 |
| C-C | [CH2]C(=O)NCC=O + [CH2]O | 85.9 |
| C-H | O=C[CH]NC(=O)CCO + [H] (hydrogen atom) | 80.4 |
| C-C | [CH]=O (formyl radical) + [CH2]NC(=O)CCO | 77.9 |

### CC(N)C(=O)OCCN

| bond | radicals formed | bond dissociation enthalpy (kcal/mol) |
| --- | --- | --- |
| C-H | [CH2]C(N)C(=O)OCCN + [H] (hydrogen atom) | 102.5 |
| N-H | CC([NH])C(=O)OCCN + [H] (hydrogen atom) | 101.3 |
| N-H | CC(N)C(=O)OCC[NH] + [H] (hydrogen atom) | 100.4 |
| C-O | CC(N)[C]=O + NCC[O] | 98.9 |
| C-H | CC(N)C(=O)O[CH]CN + [H] (hydrogen atom) | 98.1 |
| C-H | CC(N)C(=O)OC[CH]N + [H] (hydrogen atom) | 88.7 |
| C-N | [CH2]COC(=O)C(C)N + [NH2] (amino radical) | 86.7 |
| C-C | C[CH]N + NCCO[C]=O | 85.8 |
| C-C | [CH2]OC(=O)C(C)N + [CH2]N | 82.7 |
| C-H | C[C](N)C(=O)OCCN + [H] (hydrogen atom) | 79.8 |
| C-N | C[CH]C(=O)OCCN + [NH2] (amino radical) | 79.6 |
| C-C | [CH3] (methyl radical) + N[CH]C(=O)OCCN | 71.1 |

### OOC=CCC1CC1

| bond | radicals formed | bond dissociation enthalpy (kcal/mol) |
| --- | --- | --- |
| C-H | OOC=[C]CC1CC1 + [H] (hydrogen atom) | 111.2 |
| C-H | OOC=CCC1[CH]C1 + [H] (hydrogen atom) | 108.8 |
| C-H | OOC=CC[C]1CC1 + [H] (hydrogen atom) | 106.7 |
| C-C | [CH]=COO + [CH2]C1CC1 | 99.8 |
| O-H | [O]OC=CCC1CC1 + [H] (hydrogen atom) | 85.7 |
| C-H | OOC=C[CH]C1CC1 + [H] (hydrogen atom) | 83.3 |
| C-C | [CH2]C=COO + [CH]1CC1 | 82.9 |
| C-O | [O]O + [CH]=CCC1CC1 | 82.0 |
| O-O | [OH] (hydroxyl radical) + [O]C=CCC1CC1 | 17.9 |

### CSCC(=C=O)C(C)C

| bond | radicals formed | bond dissociation enthalpy (kcal/mol) |
| --- | --- | --- |
| C-H | [CH2]C(C)C(=C=O)CSC + [H] (hydrogen atom) | 102.0 |
| C-H | [CH2]SCC(=C=O)C(C)C + [H] (hydrogen atom) | 94.0 |
| C-C | CSC[C]=C=O + C[CH]C (isopropyl radical) | 89.7 |
| C-H | CSCC(=C=O)[C](C)C + [H] (hydrogen atom) | 88.8 |
| C-H | CS[CH]C(=C=O)C(C)C + [H] (hydrogen atom) | 87.1 |
| C-C | [CH2]SC + CC(C)[C]=C=O | 83.3 |
| C-C | C[CH]C(=C=O)CSC + [CH3] (methyl radical) | 78.9 |
| C-S | [CH3] (methyl radical) + CC(C)C(=C=O)C[S] | 75.1 |
| C-S | C[S] + [CH2]C(=C=O)C(C)C | 62.7 |

### Sc1cncc(Br)c1

| bond | radicals formed | bond dissociation enthalpy (kcal/mol) |
| --- | --- | --- |
| C-H | Sc1[c]c(Br)cnc1 + [H] (hydrogen atom) | 113.9 |
| C-H | Sc1cn[c]c(Br)c1 + [H] (hydrogen atom) | 109.3 |
| C-H | Sc1[c]ncc(Br)c1 + [H] (hydrogen atom) | 107.8 |
| C-S | [SH] (sulfanyl radical) + Brc1c[c]cnc1 | 87.5 |
| C-Br | Sc1c[c]cnc1 + [Br] (bromine atom) | 81.5 |
| S-H | [S]c1cncc(Br)c1 + [H] (hydrogen atom) | 81.3 |